## Calculated conformers (isolated molecules, atoms numbered as in the SMILES, hydrogens last, ±0.1 kcal/mol)

### CS[C@](OC(=O)O)(B(O)O)c1ncc(C)cc1C(N)=O

conformer: shape | relative energy (kcal/mol)
1: C1-S2-C3-O4 70°; S2-C3-O4-C5 -172°; C3-O4-C5-O6 5°; O4-C5-O7-H24 -179°; S2-C3-B8-O9 -91°; hydrogen bond O9-H···O20 1.72 Å | 0.00
2: C1-S2-C3-O4 -64°; S2-C3-O4-C5 -82°; C3-O4-C5-O6 -9°; O4-C5-O7-H24 178°; S2-C3-B8-O9 -16°; hydrogen bond O10-H···N12 2.29 Å | 1.86
3: C1-S2-C3-O4 72°; S2-C3-O4-C5 -91°; C3-O4-C5-O6 1°; O4-C5-O7-H24 179°; S2-C3-B8-O9 -5° | 3.35
4: C1-S2-C3-O4 -66°; S2-C3-O4-C5 -86°; C3-O4-C5-O6 -6°; O4-C5-O7-H24 0°; S2-C3-B8-O9 -177° | 5.04
5: C1-S2-C3-O4 -62°; S2-C3-O4-C5 -87°; C3-O4-C5-O6 -7°; O4-C5-O7-H24 178°; S2-C3-B8-O9 -5° | 6.56

### OCCC1=NNCC1

1: H9-O1-C2-C3 64°; O1-C2-C3-C4 -62°; C2-C3-C4-N5 7°; hydrogen bond O1-H···N5 2.13 Å | 0.00
2: H9-O1-C2-C3 46°; O1-C2-C3-C4 52°; C2-C3-C4-N5 -120° | 2.86
3: H9-O1-C2-C3 -177°; O1-C2-C3-C4 65°; C2-C3-C4-N5 104° | 2.86
4: H9-O1-C2-C3 -179°; O1-C2-C3-C4 -179°; C2-C3-C4-N5 -1° | 2.87
5: H9-O1-C2-C3 63°; O1-C2-C3-C4 176°; C2-C3-C4-N5 109° | 3.40

### C[Si](C)(C)[C@@H]1CCC[C@H](/C=N/c2nn[nH]n2)CCC1

1: C1-Si2-C5-C6 -170°; C8-C9-C10-N11 113°; C10-N11-C12-N13 -13° | 0.00
2: C1-Si2-C5-C6 -170°; C8-C9-C10-N11 -2°; C10-N11-C12-N13 -13° | 0.31
3: C1-Si2-C5-C6 -49°; C8-C9-C10-N11 112°; C10-N11-C12-N13 -150° | 1.03
4: C1-Si2-C5-C6 73°; C8-C9-C10-N11 -2°; C10-N11-C12-N13 -21° | 1.61
5: C1-Si2-C5-C6 63°; C8-C9-C10-N11 107°; C10-N11-C12-N13 14° | 2.53

### C[Si](C)(C)[C@@H]1CCC[C@H](/C=N\c2nn[nH]n2)CCC1

1: C1-Si2-C5-C6 52°; C8-C9-C10-N11 105°; C10-N11-C12-N13 -50° | 0.00
2: C1-Si2-C5-C6 72°; C8-C9-C10-N11 132°; C10-N11-C12-N13 49° | 1.45
3: C1-Si2-C5-C6 -168°; C8-C9-C10-N11 133°; C10-N11-C12-N13 43° | 1.58
4: C1-Si2-C5-C6 60°; C8-C9-C10-N11 106°; C10-N11-C12-N13 -48° | 1.67
5: C1-Si2-C5-C6 -52°; C8-C9-C10-N11 104°; C10-N11-C12-N13 -47° | 1.79

### O=C(/C=C\[C@H](O)OC(F)(F)F)OC(F)(F)F

1: O1-C2-C3-C4 -15°; C3-C4-C5-O6 53°; C4-C5-O6-H20 -56°; C4-C5-O7-C8 -145°; C5-O7-C8-F9 -177°; hydrogen bond O6-H···O1 1.82 Å | 0.00
2: O1-C2-C3-C4 -4°; C3-C4-C5-O6 41°; C4-C5-O6-H20 -54°; C4-C5-O7-C8 -142°; C5-O7-C8-F9 -176°; hydrogen bond O6-H···O1 1.78 Å | 0.03
3: O1-C2-C3-C4 2°; C3-C4-C5-O6 -108°; C4-C5-O6-H20 -52°; C4-C5-O7-C8 -149°; C5-O7-C8-F9 -178° | 0.87
4: O1-C2-C3-C4 179°; C3-C4-C5-O6 -143°; C4-C5-O6-H20 171°; C4-C5-O7-C8 -155°; C5-O7-C8-F9 -172° | 1.21
5: O1-C2-C3-C4 -167°; C3-C4-C5-O6 -112°; C4-C5-O6-H20 173°; C4-C5-O7-C8 -151°; C5-O7-C8-F9 66° | 1.44

### CS[C@H]1C[C@@H](Cl)[C@H](C(C)(C)C)C1

1: C1-S2-C3-C4 67°; C5-C7-C8-C9 174° | 0.00
2: C1-S2-C3-C4 177°; C5-C7-C8-C9 -66° | 0.12
3: C1-S2-C3-C4 173°; C5-C7-C8-C9 178° | 0.89
4: C1-S2-C3-C4 55°; C5-C7-C8-C9 -60° | 0.94
5: C1-S2-C3-C4 -59°; C5-C7-C8-C9 69° | 1.66